Conformers (calculated, isolated molecules, atoms numbered as in the SMILES, hydrogens last, machine-learned potential, ±0.1 kcal/mol):

NCOCc1cn[nH]c1CCO:

{"conformer": "1", "shape": "H13-N1-C2-O3 59°; N1-C2-O3-C4 169°; C2-O3-C4-C5 -171°; O3-C4-C5-C6 -95°; N8-C9-C10-C11 98°; hydrogen bond O12-H···O3 1.83 Å", "relative_energy_kcal_per_mol": 0.00}
{"conformer": "2", "shape": "H13-N1-C2-O3 56°; N1-C2-O3-C4 177°; C2-O3-C4-C5 -71°; O3-C4-C5-C6 104°; N8-C9-C10-C11 -151°; hydrogen bond O12-H···O3 1.86 Å", "relative_energy_kcal_per_mol": 1.78}
{"conformer": "3", "shape": "H13-N1-C2-O3 57°; N1-C2-O3-C4 -178°; C2-O3-C4-C5 -69°; O3-C4-C5-C6 116°; N8-C9-C10-C11 -48°; hydrogen bond N8-H···O12 2.23 Å", "relative_energy_kcal_per_mol": 2.33}
{"conformer": "4", "shape": "H13-N1-C2-O3 -62°; N1-C2-O3-C4 -177°; C2-O3-C4-C5 -68°; O3-C4-C5-C6 114°; N8-C9-C10-C11 -39°; hydrogen bond N8-H···O12 2.19 Å", "relative_energy_kcal_per_mol": 2.83}
{"conformer": "5", "shape": "H13-N1-C2-O3 -62°; N1-C2-O3-C4 -178°; C2-O3-C4-C5 -68°; O3-C4-C5-C6 114°; N8-C9-C10-C11 36°; hydrogen bond N8-H···O12 2.18 Å", "relative_energy_kcal_per_mol": 2.92}

NCOCc1nc2c(O)c(O)c(Cl)cc2[nH]1:

{"conformer": "1", "shape": "H17-N1-C2-O3 -61°; N1-C2-O3-C4 179°; C2-O3-C4-C5 179°; O3-C4-C5-N6 176°; C7-C8-O9-H23 0°", "relative_energy_kcal_per_mol": 0.00}
{"conformer": "2", "shape": "H17-N1-C2-O3 -67°; N1-C2-O3-C4 69°; C2-O3-C4-C5 -84°; O3-C4-C5-N6 136°; C7-C8-O9-H23 0°", "relative_energy_kcal_per_mol": 0.13}
{"conformer": "3", "shape": "H17-N1-C2-O3 86°; N1-C2-O3-C4 77°; C2-O3-C4-C5 -103°; O3-C4-C5-N6 -129°; C7-C8-O9-H23 1°; hydrogen bond N16-H···N1 2.04 Å", "relative_energy_kcal_per_mol": 0.15}
{"conformer": "4", "shape": "H17-N1-C2-O3 -63°; N1-C2-O3-C4 -179°; C2-O3-C4-C5 -75°; O3-C4-C5-N6 143°; C7-C8-O9-H23 0°", "relative_energy_kcal_per_mol": 0.29}
{"conformer": "5", "shape": "H17-N1-C2-O3 -61°; N1-C2-O3-C4 -180°; C2-O3-C4-C5 -180°; O3-C4-C5-N6 180°; C7-C8-O9-H23 -180°", "relative_energy_kcal_per_mol": 1.10}

NCO/N=C(/OC(F)(F)F)c1nnon1:

{"conformer": "1", "shape": "H16-N1-C2-O3 -65°; N1-C2-O3-N4 67°; C2-O3-N4-C5 -179°; N4-C5-O6-C7 -1°; C5-O6-C7-F8 62°", "relative_energy_kcal_per_mol": 0.00}
{"conformer": "2", "shape": "H16-N1-C2-O3 61°; N1-C2-O3-N4 -180°; C2-O3-N4-C5 180°; N4-C5-O6-C7 1°; C5-O6-C7-F8 61°", "relative_energy_kcal_per_mol": 1.21}
{"conformer": "3", "shape": "H16-N1-C2-O3 -61°; N1-C2-O3-N4 -180°; C2-O3-N4-C5 -180°; N4-C5-O6-C7 0°; C5-O6-C7-F8 -180°", "relative_energy_kcal_per_mol": 1.78}
{"conformer": "4", "shape": "H16-N1-C2-O3 59°; N1-C2-O3-N4 67°; C2-O3-N4-C5 -178°; N4-C5-O6-C7 107°; C5-O6-C7-F8 113°", "relative_energy_kcal_per_mol": 2.64}
{"conformer": "5", "shape": "H16-N1-C2-O3 63°; N1-C2-O3-N4 178°; C2-O3-N4-C5 179°; N4-C5-O6-C7 -109°; C5-O6-C7-F8 11°", "relative_energy_kcal_per_mol": 3.73}